## Proton affinities, computed (gas phase, 298.15 K, from a machine-learned potential, ±1.9 kJ/mol)

### NCc1cncc(NC2CCCCC2)n1

ion formed	atom	proton affinity (kJ/mol)
NCc1cncc(NC2CCCCC2)[nH+]1	N	980.3
NCc1c[nH+]cc(NC2CCCCC2)n1	N	953.3
[NH3+]Cc1cncc(NC2CCCCC2)n1	N	952.9
NCc1cncc([NH2+]C2CCCCC2)n1	N	911.5

### NCc1cnccc1Cc1ccnc2c1CC(C(F)F)O2

ion formed	atom	proton affinity (kJ/mol)
NCc1c[nH+]ccc1Cc1ccnc2c1CC(C(F)F)O2	N	966.2
NCc1cnccc1Cc1cc[nH+]c2c1CC(C(F)F)O2	N	953.7
[NH3+]Cc1cnccc1Cc1ccnc2c1CC(C(F)F)O2	N	946.2
NCc1cnccc1Cc1ccnc2c1CC(C(F)F)[OH+]2	O	789.8

### NCc1cnn[nH]1

ion formed	atom	proton affinity (kJ/mol)
NCc1c[nH+]n[nH]1	N	931.3
NCc1cn[nH+][nH]1	N	887.4
[NH3+]Cc1cnn[nH]1	N	855.3

### NCc1cnncn1

ion formed	atom	proton affinity (kJ/mol)
NCc1cn[nH+]cn1	N	904.8
NCc1c[nH+]ncn1	N	895.9
NCc1cnnc[nH+]1	N	888.2

### NCc1cnnnc1

ion formed	atom	proton affinity (kJ/mol)
NCc1cn[nH+]nc1	N	911.0
NCc1cnn[nH+]c1	N	896.1
[NH3+]Cc1cnnnc1	N	845.6

### NCc1cnno1

ion formed	atom	proton affinity (kJ/mol)
[NH3+]Cc1cnno1	N	861.6
NCc1c[nH+]no1	N	834.1
NCc1cn[nH+]o1	N	806.3

### NCc1cnon1

ion formed	atom	proton affinity (kJ/mol)
[NH3+]Cc1cnon1	N	872.0
NCc1cno[nH+]1	N	829.3
NCc1c[nH+]on1	N	807.5

### NCc1cnsc1

ion formed	atom	proton affinity (kJ/mol)
NCc1c[nH+]sc1	N	903.0
[NH3+]Cc1cnsc1	N	895.8

### NCc1n[nH]c(O)n1

ion formed	atom	proton affinity (kJ/mol)
[NH3+]Cc1n[nH]c(O)n1	N	930.1
NCc1n[nH]c(O)[nH+]1	N	918.8
NCc1nc(O)[nH][nH+]1	N	914.1
NCc1n[nH]c([OH2+])n1	O	654.9

### NCc1nc(Cl)no1

ion formed	atom	proton affinity (kJ/mol)
[NH3+]Cc1nc(Cl)no1	N	857.7
NCc1[nH+]c(Cl)no1	N	854.1
NCc1nc(Cl)[nH+]o1	N	813.6

### NCc1nc(NB(O)O)c(C=NO)s1

ion formed	atom	proton affinity (kJ/mol)
NCc1[nH+]c(NB(O)O)c(C=NO)s1	N	941.9
[NH3+]Cc1nc(NB(O)O)c(C=NO)s1	N	894.4
NCc1nc(NB(O)O)c(C=[NH+]O)s1	N	890.2
NCc1nc([NH2+]B(O)O)c(C=NO)s1	N	873.2
NCc1nc(NB(O)O)c(C=N[OH2+])s1	O	782.7

### NCc1nc(O)cc2c(CNc3nncn3C(F)(F)F)scc12

ion formed	atom	proton affinity (kJ/mol)
NCc1[nH+]c(O)cc2c(CNc3nncn3C(F)(F)F)scc12	N	995.5
NCc1nc(O)cc2c(CNc3[nH+]ncn3C(F)(F)F)scc12	N	959.3
[NH3+]Cc1nc(O)cc2c(CNc3nncn3C(F)(F)F)scc12	N	959.0
NCc1nc(O)cc2c(CNc3n[nH+]cn3C(F)(F)F)scc12	N	928.6
NCc1nc(O)cc2c(C[NH2+]c3nncn3C(F)(F)F)scc12	N	860.8
NCc1nc([OH2+])cc2c(CNc3nncn3C(F)(F)F)scc12	O	795.2